**Computed electron affinities of radicals (isolated molecules, 298.15 K, ±2 kJ/mol)**

| radical | anion | electron affinity (kJ/mol) |
| --- | --- | --- |
| O=C([CH]Cc1ccccc1)NCc1ccccc1 | O=C([CH-]Cc1ccccc1)NCc1ccccc1 | 175.4 |
| O=C([CH]CO)OCC1CC1 | O=C([CH-]CO)OCC1CC1 | 193.5 |
| [O]CCC(=O)OCC1CC1 | O=C(CC[O-])OCC1CC1 | 205.2 |
| [CH2]C(=O)C=CC1CO1 | [CH2-]C(=O)C=CC1CO1 | 209.5 |
| O=C(CCc1ccccc1)[N]Cc1ccccc1 | O=C(CCc1ccccc1)[N-]Cc1ccccc1 | 295.4 |